Geometry (computed, isolated molecules, Å, at the energy minimum):

C#C[C@@H](C#N)C[C@H]1CO1, C7H7NO:

16
C#C[C@@H](C#N)C[C@H]1CO1
C -0.911 -0.292 -0.608
C -3.374 0.691 -0.328
C -0.476 -0.252 -2.013
C 2.262 -0.314 1.424
H 3.338 -0.383 1.335
H -0.283 0.448 1.301
C 1.449 -0.159 0.222
H -4.355 1.079 -0.213
H 1.954 -0.129 -0.738
C -2.268 0.239 -0.470
H 0.138 1.514 -0.046
N -0.084 -0.206 -3.099
H 1.882 0.055 2.368
C 0.091 0.474 0.279
O 1.541 -1.425 0.881
H -0.903 -1.339 -0.295

Rotational constants (GHz): 2.628, 1.053, 0.819

CC(=O)[C@@]1(CN)C[C@H]([N+](=O)[O-])[C@@H](C(F)F)[C@H]1NO, C9H15F2N3O4:

33
CC(=O)[C@@]1(CN)C[C@H]([N+](=O)[O-])[C@@H](C(F)F)[C@H]1NO
O -0.497 -1.076 -2.592
C -1.866 -0.000 0.544
F 2.372 2.609 1.030
C -1.029 -0.290 -1.836
O 0.195 -1.086 3.081
H -3.368 -1.094 -0.344
H -2.075 0.659 -3.423
H -3.049 0.431 -1.958
O 1.998 0.166 -1.637
H -3.373 -1.175 1.280
H -2.337 0.956 0.294
H 0.571 -1.970 -0.744
N -2.772 -1.139 0.470
H 0.644 0.887 1.938
C -0.639 -0.216 -0.356
C 1.281 -0.935 1.014
C 1.182 0.590 1.037
H 1.642 2.050 -1.320
C -2.060 0.687 -2.338
H 2.255 -1.287 0.689
H -0.513 -2.135 0.630
H -1.827 1.694 -1.994
H -1.515 0.072 1.574
N 1.119 -1.506 2.398
C 0.333 0.980 -0.187
H -0.212 1.906 0.008
H 1.574 -0.356 -2.330
O 1.894 -2.385 2.732
C 0.149 -1.447 0.107
F 3.127 0.972 2.278
H 3.207 0.957 0.292
N 1.058 1.228 -1.427
C 2.532 1.255 1.091

Rotational constants (GHz): 0.557, 0.369, 0.282

CN[C@@H]1C[C@@H](C(F)F)CN1, C6H12F2N2:

22
CN[C@@H]1C[C@@H](C(F)F)CN1
H -0.223 -2.101 -0.167
C -2.438 1.601 0.429
F 2.566 -0.850 -1.322
H -2.780 1.020 -0.426
C 0.488 -1.285 -0.291
H 1.893 0.955 0.543
F 1.165 -2.152 -2.381
H 2.013 -1.184 1.310
H -1.039 1.443 1.895
N 1.049 0.665 1.021
C -0.092 1.026 0.189
H -3.249 1.626 1.153
H 0.070 2.030 -0.226
H 0.340 -1.107 1.866
C 1.611 -1.812 -1.141
H 2.109 -2.683 -0.716
C -0.172 -0.040 -0.915
N -1.275 0.971 1.032
C 1.021 -0.799 1.077
H -2.246 2.625 0.083
H -1.195 -0.237 -1.226
H 0.386 0.289 -1.791

Rotational constants (GHz): 2.629, 0.789, 0.699

CN[C@@H]1C[C@H](C(F)F)CN1, C6H12F2N2:

22
CN[C@@H]1C[C@H](C(F)F)CN1
H 2.425 0.047 -0.910
C -0.879 0.427 0.054
H -1.597 2.577 2.515
C 0.732 -1.291 -0.609
N -0.390 0.629 -1.298
H 0.942 -0.000 1.140
N -1.026 1.702 0.711
H -2.526 1.158 2.050
H -0.944 -1.321 -1.974
H -0.904 0.961 2.726
F 2.892 -1.455 0.314
C 2.201 -1.011 -0.773
H -0.127 2.169 0.699
H -1.073 1.107 -1.870
H 0.620 -2.372 -0.547
C -1.524 1.586 2.073
C -0.057 -0.702 -1.786
H 0.526 -0.655 -2.704
F 2.692 -1.688 -1.848
H -1.870 -0.052 0.070
C 0.160 -0.561 0.624
H -0.274 -1.252 1.342

Rotational constants (GHz): 2.584, 0.737, 0.628

CS(=O)(=O)C[C@@]1(NO)CCCC[C@H]1N, C8H18N2O3S:

32
CS(=O)(=O)C[C@@]1(NO)CCCC[C@H]1N
C -1.118 0.064 -0.886
C 0.730 1.388 0.145
H 3.626 0.266 1.695
H -4.050 -0.299 -1.252
H 2.715 -1.937 0.898
C 0.892 -1.139 0.100
H -0.650 0.256 -1.849
H 2.404 2.350 1.069
H 2.142 2.063 -1.174
H -1.479 1.427 2.477
H -1.864 0.828 -0.664
O -2.382 -1.979 0.198
O -1.703 0.980 1.659
H -3.228 -0.459 -2.844
S -2.005 -1.467 -1.095
H 1.452 1.352 2.159
C -0.058 0.057 0.232
H -1.204 -0.892 1.582
H 3.289 0.274 -0.028
N -0.672 -0.027 1.564
C 2.056 -1.089 1.085
H -4.040 -1.867 -2.109
H 0.642 2.140 -1.772
C 1.874 1.398 1.155
C -3.486 -0.953 -1.911
H 1.680 -1.189 2.105
H 0.031 2.187 0.405
N 1.261 1.569 -1.214
H 0.330 -2.066 0.228
H 1.273 -1.140 -0.922
O -1.280 -2.315 -1.997
C 2.822 0.221 0.959

Rotational constants (GHz): 1.065, 0.424, 0.406

COC(=O)c1cc(OC)[nH]n1, C6H8N2O3:

19
COC(=O)c1cc(OC)[nH]n1
N -1.588 0.165 -0.327
H 1.365 -3.970 -2.272
C -0.686 3.406 2.094
C 0.544 -0.658 -0.295
C -0.243 -1.478 -1.067
H 1.589 -0.737 -0.065
N -1.492 -0.960 -1.060
C 1.323 -3.060 -1.684
H -1.605 3.971 2.200
H -0.333 3.058 3.061
H -2.298 -1.326 -1.531
H 2.003 -2.316 -2.098
C -0.356 0.345 0.135
H 0.088 4.013 1.632
H 1.592 -3.270 -0.650
O -0.022 -2.600 -1.762
C 0.009 1.480 1.002
O -1.017 2.296 1.254
O 1.126 1.642 1.432

Rotational constants (GHz): 3.375, 0.559, 0.482